Effects of one substituent, computed (isolated molecules, 298.15 K, from a machine-learned potential, ±0.6 kcal/mol)

**Addition of bromine to the C=C bond with BrBr**

{"substituent": "methoxycarbonyl", "molecule": "COC(=O)C1C=C1C=O", "product": "COC(=O)C1C(Br)C1(Br)C=O", "reaction_enthalpy_kcal_per_mol": -44.9}
{"substituent": "aminomethyl", "molecule": "NCC1C=C1C=O", "product": "NCC1C(Br)C1(Br)C=O", "reaction_enthalpy_kcal_per_mol": -47.7}
{"substituent": "4-(trifluoromethyl)phenyl", "molecule": "O=CC1=CC1c1ccc(C(F)(F)F)cc1", "product": "O=CC1(Br)C(Br)C1c1ccc(C(F)(F)F)cc1", "reaction_enthalpy_kcal_per_mol": -46.2}
{"substituent": "chloro", "molecule": "O=CC1=CC1Cl", "product": "O=CC1(Br)C(Cl)C1Br", "reaction_enthalpy_kcal_per_mol": -42.1}
{"substituent": "2-thienyl", "molecule": "O=CC1=CC1c1cccs1", "product": "O=CC1(Br)C(Br)C1c1cccs1", "reaction_enthalpy_kcal_per_mol": -47.5}
{"substituent": "trimethylsilyl", "molecule": "C[Si](C)(C)C1C=C1C=O", "product": "C[Si](C)(C)C1C(Br)C1(Br)C=O", "reaction_enthalpy_kcal_per_mol": -51.5}
{"substituent": "H", "molecule": "O=CC1=CC1", "product": "O=CC1(Br)CC1Br", "reaction_enthalpy_kcal_per_mol": -49.1}

**Addition of methanol to the carbonyl group with CO**

{"substituent": "4-aminophenyl", "molecule": "CC(C)C(C=O)Cc1ccc(N)cc1", "product": "COC(O)C(Cc1ccc(N)cc1)C(C)C", "reaction_enthalpy_kcal_per_mol": -10.0}
{"substituent": "dihydroxyboryl", "molecule": "CC(C)C(C=O)CB(O)O", "product": "COC(O)C(CB(O)O)C(C)C", "reaction_enthalpy_kcal_per_mol": -9.9}
{"substituent": "mercapto", "molecule": "CC(C)C(C=O)CS", "product": "COC(O)C(CS)C(C)C", "reaction_enthalpy_kcal_per_mol": -9.3}
{"substituent": "H", "molecule": "CC(C)C(C)C=O", "product": "COC(O)C(C)C(C)C", "reaction_enthalpy_kcal_per_mol": -10.7}
{"substituent": "chloro", "molecule": "CC(C)C(C=O)CCl", "product": "COC(O)C(CCl)C(C)C", "reaction_enthalpy_kcal_per_mol": -11.9}
{"substituent": "2-furyl", "molecule": "CC(C)C(C=O)Cc1ccco1", "product": "COC(O)C(Cc1ccco1)C(C)C", "reaction_enthalpy_kcal_per_mol": -10.4}

**Bond dissociation enthalpy**

{"substituent": "dimethylphosphino", "molecule": "CC(=O)OC(CCCO)P(C)C", "product": "[CH3] + CP(C)C(CCCO)O[C]=O", "bond_dissociation_enthalpy_kcal_per_mol": 93.2}
{"substituent": "carboxy", "molecule": "CC(=O)OC(CCCO)C(=O)O", "product": "[CH3] + O=[C]OC(CCCO)C(=O)O", "bond_dissociation_enthalpy_kcal_per_mol": 95.7}
{"substituent": "nitro", "molecule": "CC(=O)OC(CCCO)[N+](=O)[O-]", "product": "[CH3] + O=[C]OC(CCCO)[N+](=O)[O-]", "bond_dissociation_enthalpy_kcal_per_mol": 97.4}
{"substituent": "hydroxy", "molecule": "CC(=O)OC(O)CCCO", "product": "[CH3] + O=[C]OC(O)CCCO", "bond_dissociation_enthalpy_kcal_per_mol": 93.6}
{"substituent": "carbamoyl", "molecule": "CC(=O)OC(CCCO)C(N)=O", "product": "[CH3] + NC(=O)C(CCCO)O[C]=O", "bond_dissociation_enthalpy_kcal_per_mol": 94.3}
{"substituent": "H", "molecule": "CC(=O)OCCCCO", "product": "[CH3] + O=[C]OCCCCO", "bond_dissociation_enthalpy_kcal_per_mol": 93.8}
{"substituent": "cyclopropyl", "molecule": "CC(=O)OC(CCCO)C1CC1", "product": "[CH3] + O=[C]OC(CCCO)C1CC1", "bond_dissociation_enthalpy_kcal_per_mol": 94.4}